Geometry, computed (isolated molecules, Å, at the energy minimum)

25
C10H9ClN2O2S
H -0.46 -0.95 -0.39
C -0.28 2.14 0.88
C -1.16 3.07 1.41
S 1.88 -1.39 -2.79
H -2.53 -0.34 0.27
C 1.88 -1.37 -0.97
H -3.20 3.54 1.95
C -2.99 1.57 1.12
H 3.87 -2.12 -1.53
C -2.52 2.81 1.54
C -2.14 0.62 0.59
H 2.34 -3.11 0.33
C 1.35 -0.08 -0.36
C -0.77 0.90 0.46
H 0.77 2.35 0.78
O -0.49 -2.73 -1.13
N 0.49 -3.34 -0.33
N 0.02 -0.12 -0.08
H 3.70 -0.28 -1.52
H -1.19 -3.38 -1.13
C 1.57 -2.66 -0.29
H -0.78 4.03 1.73
C 3.23 -1.25 -1.59
O 2.09 0.87 -0.17
Cl -4.67 1.20 1.26

Structure: O=C(Nc1cccc(Cl)c1)[C@]1(/C=N\O)CS1

31
C15H15N
H 1.36 0.47 2.67
H -0.01 -1.07 -4.31
H -0.36 -2.44 0.20
H 3.41 0.59 -2.33
C 1.61 0.47 -1.16
H 0.49 2.01 0.67
H -2.01 1.08 2.21
N 3.18 -0.56 -5.61
H 1.36 0.81 4.49
C 2.55 -0.42 -4.65
C 0.86 0.90 3.53
C -0.30 -0.47 -2.27
C -1.10 1.67 2.15
H -2.11 -2.81 -0.10
C 0.26 0.10 -1.12
H 2.08 0.87 -0.28
H -2.63 -0.39 -0.09
H -1.42 2.72 2.08
C -0.32 1.33 0.91
H -2.71 -1.64 2.05
C -0.32 1.51 3.42
C -0.56 0.29 0.10
C 1.78 -0.24 -3.46
C -1.39 -2.15 0.33
C -1.68 -0.67 0.33
C 2.36 0.30 -2.31
H -1.34 -0.79 -2.25
H -0.78 1.91 4.31
C -1.74 -1.45 1.62
H -0.95 -1.28 2.33
C 0.44 -0.64 -3.43

Structure: C=CC/C=C(/c1ccc(C#N)cc1)C1CC1

31
C15H15N
H -0.75 -3.23 1.17
H -1.62 -0.53 2.54
C 0.50 0.28 -0.67
C 0.56 1.36 0.21
C 0.05 -3.37 0.47
H -1.96 1.22 -0.45
C -0.31 -0.92 -0.35
C 0.42 -2.22 -0.42
H -2.66 0.63 3.53
H -3.55 1.60 1.51
H 0.13 -4.37 0.06
H -3.38 0.20 -0.51
C 1.25 0.33 -1.85
C -1.61 -0.85 -0.02
H 1.38 3.31 0.60
N 3.51 4.59 -1.83
C 1.33 2.48 -0.09
C 2.02 1.44 -2.16
C 1.32 -2.60 0.72
C -2.34 0.27 2.57
C -2.46 0.38 0.05
H 2.27 -3.08 0.48
H -0.00 1.33 1.13
H -2.12 -1.78 0.21
H 1.21 -0.50 -2.54
C 2.86 3.67 -1.59
C 2.06 2.52 -1.28
H 1.34 -1.94 1.57
C -2.83 0.80 1.44
H 2.59 1.48 -3.08
H 0.78 -2.49 -1.40

Structure: C=CC/C=C(\c1ccc(C#N)cc1)C1CC1

26
C11H10ClNO3
C -1.41 -0.10 0.66
Cl 2.79 3.24 -0.08
C 1.36 -1.20 -0.30
H 3.58 -2.81 -0.13
C -0.59 0.58 -0.35
O -1.03 1.50 -1.02
H 0.01 -1.11 2.10
C -3.81 0.58 -0.15
C -1.00 -0.88 1.79
H 0.94 2.73 -1.46
H -3.38 0.82 -1.12
O 2.97 0.14 -1.06
H 4.60 -1.60 -0.61
H -2.34 -1.82 3.31
H 2.50 2.45 -2.27
C 1.93 2.31 -1.36
C 0.80 0.11 -0.54
H -4.66 -0.08 -0.26
O -3.23 -0.76 1.77
H -4.15 1.51 0.30
N 3.70 -2.02 -0.74
C -2.13 -1.25 2.43
C 2.67 -1.11 -0.64
C 1.82 0.88 -1.01
C -2.78 -0.05 0.70
H 0.84 -2.08 0.03

Structure: Cc1occc1C(=O)c1cc(N)oc1CCl